Calculated enthalpies of homolysis of O=[N+]([O-])c1cccc2ccc(F)cc12 (gas phase, 298.15 K, from a machine-learned potential, ±0.6 kcal/mol):

bond	radicals formed	enthalpy of homolysis (kcal/mol)
C-N	O=[N+][O-] + Fc1ccc2ccc[c]c2c1	70.2
C-H	O=[N+]([O-])c1cc[c]c2ccc(F)cc12 + hydrogen atom ([H])	113.6
C-H	O=[N+]([O-])c1cccc2[c]cc(F)cc12 + hydrogen atom ([H])	113.9
C-H	O=[N+]([O-])c1c[c]cc2ccc(F)cc12 + hydrogen atom ([H])	114.0
C-H	O=[N+]([O-])c1cccc2ccc(F)[c]c12 + hydrogen atom ([H])	114.7
C-H	O=[N+]([O-])c1[c]ccc2ccc(F)cc12 + hydrogen atom ([H])	115.2
C-H	O=[N+]([O-])c1cccc2c[c]c(F)cc12 + hydrogen atom ([H])	115.5
C-F	O=[N+]([O-])c1cccc2cc[c]cc12 + fluorine atom ([F])	126.4